Calculated positions (Å) and forces (eV/Å, ±0.009), a distorted molecule. Atoms in the order of the SMILES, hydrogens last

C=Cc1cc(S)[nH]n1:

Energy above the relaxed shape: 1.78 eV

Positions:
C1 -1.46 -1.25 -1.99
C2 -0.31 -1.52 -1.23
C3 0.20 -0.45 -0.24
C4 -0.27 0.74 0.15
C5 0.63 1.22 1.14
S6 0.65 2.72 2.02
N7 1.52 0.30 1.15
N8 1.33 -0.73 0.39
H9 -2.01 -0.43 -1.91
H10 -1.69 -2.01 -2.78
H11 0.24 -2.26 -1.36
H12 -1.20 1.32 -0.21
H13 -0.01 2.32 2.99
H14 2.30 0.30 1.84

Forces:
C1 5.03 -5.36 0.30
C2 -7.30 10.25 0.77
C3 -0.61 -4.05 -2.66
C4 -3.62 4.75 0.39
C5 -3.55 1.35 -2.11
S6 1.85 1.04 -2.37
N7 5.13 -1.25 3.49
N8 0.95 -1.29 -0.11
H9 -2.13 3.25 0.45
H10 -0.13 0.83 0.77
H11 4.98 -7.06 -1.18
H12 1.94 -1.35 0.75
H13 -1.72 -1.00 2.55
H14 -0.85 -0.11 -1.07